**Enthalpies of isomers (computed, gas phase, 298.15 K)**

C11H11NO2 (±3 kJ/mol)

{"isomer": "O=[N+]([O-])c1ccc([C@H]2C=CCC2)cc1", "relative_enthalpy_kj_per_mol": 348}
{"isomer": "O=[N+]([O-])/C(=C/c1ccccc1)C1CC1", "relative_enthalpy_kj_per_mol": 436}
{"isomer": "Cc1ccc(-c2cc(CO)on2)cc1", "relative_enthalpy_kj_per_mol": 189}
{"isomer": "OCc1cc(Cc2ccccc2)on1", "relative_enthalpy_kj_per_mol": 199}
{"isomer": "COC(=O)c1ccc2c(C)c[nH]c2c1", "relative_enthalpy_kj_per_mol": 0}

C10H18N2O3S2 (±3 kJ/mol)

{"isomer": "O=S(=O)(NC1COC1)[C@H]1CSNC[C@H]2CC[C@@H]21", "relative_enthalpy_kj_per_mol": 261}
{"isomer": "NC(=O)[C@H]1[C@H](C[C@@H]2CCCSC2)[C@H]1S(N)(=O)=O", "relative_enthalpy_kj_per_mol": 0}
{"isomer": "NN[C@@H]1C[C@@H](S(=O)(=O)[C@H]2CCC[C@H](C=O)S2)C1", "relative_enthalpy_kj_per_mol": 224}

C15H22O5 (±1.3 kJ/mol)

{"isomer": "C=C[C@H]1C[C@H](C(=O)C(=O)O[C@H](CO)OC)[C@@H]2CC[C@]12C", "relative_enthalpy_kj_per_mol": 8}
{"isomer": "C=C[C@H]1C[C@H](C(=O)C(=O)O[C@@H](CO)OC)[C@@H]2CC[C@@]12C", "relative_enthalpy_kj_per_mol": 101}
{"isomer": "C=C[C@H]1C[C@H](C(=O)C(=O)O[C@@H](CO)OC)[C@@H]2CC[C@]12C", "relative_enthalpy_kj_per_mol": 9}
{"isomer": "C=C[C@H]1C[C@H](C(=O)C(=O)O[C@H](CO)OC)[C@H]2CC[C@@]12C", "relative_enthalpy_kj_per_mol": 0}

C10H21BN2O3 (±1.1 kJ/mol)

{"isomer": "CC(=O)[C@H]1CN[C@H](B(O)O)[C@H](C)C[C@@H]1CN", "relative_enthalpy_kj_per_mol": 5}
{"isomer": "CC(=O)[C@H]1CN[C@@H](B(O)O)[C@H](C)C[C@@H]1CN", "relative_enthalpy_kj_per_mol": 1}
{"isomer": "CC(=O)[C@H]1CN[C@@H](B(O)O)[C@@H](C)C[C@H]1CN", "relative_enthalpy_kj_per_mol": 0}
{"isomer": "CC(=O)[C@H]1CN[C@H](B(O)O)[C@@H](C)C[C@@H]1CN", "relative_enthalpy_kj_per_mol": 17}